# Computed conformers of CSC/C=C/CF (isolated molecules, atoms numbered as in the SMILES, hydrogens last, ±0.1 kcal/mol)

conformer: shape, relative energy (kcal/mol)
1: C1-S2-C3-C4 65°; S2-C3-C4-C5 -115°; C4-C5-C6-F7 -120°, 0.00
2: C1-S2-C3-C4 -70°; S2-C3-C4-C5 -14°; C4-C5-C6-F7 -123°, 1.41
3: C1-S2-C3-C4 -170°; S2-C3-C4-C5 -114°; C4-C5-C6-F7 121°, 1.68
4: C1-S2-C3-C4 -69°; S2-C3-C4-C5 -112°; C4-C5-C6-F7 2°, 2.02
5: C1-S2-C3-C4 -180°; S2-C3-C4-C5 0°; C4-C5-C6-F7 0°, 2.48